Conformers of CC/C(C)=C\CN (calculated, isolated molecules, atoms numbered as in the SMILES, hydrogens last, ±0.004 eV)

conformer	shape	energy above the lowest (eV)
1	C1-C2-C3-C4 83°; C3-C5-C6-N7 -120°; C5-C6-N7-H19 -179°	0.000
2	C1-C2-C3-C4 81°; C3-C5-C6-N7 -109°; C5-C6-N7-H19 53°	0.002
3	C1-C2-C3-C4 84°; C3-C5-C6-N7 115°; C5-C6-N7-H19 -54°	0.007
4	C1-C2-C3-C4 73°; C3-C5-C6-N7 70°; C5-C6-N7-H19 172°	0.028
5	C1-C2-C3-C4 -81°; C3-C5-C6-N7 84°; C5-C6-N7-H19 167°	0.041